A relaxed molecule, calculated positions (Å). Atoms in the order of the SMILES, hydrogens last

# CS(=O)(=O)COCOCCCl

atom x y z
C1 -2.406 0.096 1.820
S2 -1.981 0.420 0.140
O3 -3.181 0.583 -0.628
O4 -0.971 1.439 0.129
C5 -1.251 -1.127 -0.394
O6 -0.154 -1.456 0.412
C7 1.046 -1.650 -0.324
O8 1.448 -0.520 -1.006
C9 1.979 0.490 -0.155
C10 2.110 1.760 -0.947
Cl11 3.341 1.612 -2.231
H12 -3.155 -0.690 1.852
H13 -1.504 -0.188 2.356
H14 -2.812 1.026 2.211
H15 -0.980 -0.946 -1.436
H16 -2.032 -1.884 -0.329
H17 0.897 -2.426 -1.075
H18 1.775 -1.965 0.424
H19 2.950 0.166 0.229
H20 1.294 0.679 0.672
H21 2.421 2.573 -0.299
H22 1.166 2.008 -1.420